Enthalpies of isomers of C10H21NOSi (computed, isolated molecules, 298.15 K, from a machine-learned potential, ±1 kJ/mol)

isomer                               relative enthalpy (kJ/mol)
CO[C@@H]1CCN[C@H]1/C=C/[Si](C)(C)C   0
CO[C@@H]1CCN[C@@H]1/C=C/[Si](C)(C)C  6
CO[C@@H]1CCN[C@H]1/C=C\[Si](C)(C)C   7
CO[C@@H]1CCN[C@@H]1/C=C\[Si](C)(C)C  11